Conformers, calculated (gas phase, atoms numbered as in the SMILES, hydrogens last, ±0.1 kcal/mol):

CC(=O)N[C@H](CCF)OC(C)=O:

| conformer | shape | relative energy (kcal/mol) |
| --- | --- | --- |
| 1 | C1-C2-N4-C5 168°; C2-N4-C5-C6 47°; N4-C5-C6-C7 53°; C5-C6-C7-F8 59°; N4-C5-O9-C10 -68° | 0.00 |
| 2 | C1-C2-N4-C5 -180°; C2-N4-C5-C6 -161°; N4-C5-C6-C7 56°; C5-C6-C7-F8 -76°; N4-C5-O9-C10 -152° | 0.68 |
| 3 | C1-C2-N4-C5 -174°; C2-N4-C5-C6 -138°; N4-C5-C6-C7 -180°; C5-C6-C7-F8 -174°; N4-C5-O9-C10 56° | 1.43 |
| 4 | C1-C2-N4-C5 -176°; C2-N4-C5-C6 -136°; N4-C5-C6-C7 67°; C5-C6-C7-F8 178°; N4-C5-O9-C10 56°; hydrogen bond N4-H···O12 2.24 Å | 1.45 |
| 5 | C1-C2-N4-C5 17°; C2-N4-C5-C6 -163°; N4-C5-C6-C7 179°; C5-C6-C7-F8 74°; N4-C5-O9-C10 -142° | 2.49 |

OC[C@H](O)COc1ccccc1:

| conformer | shape | relative energy (kcal/mol) |
| --- | --- | --- |
| 1 | H13-O1-C2-C3 -52°; O1-C2-C3-O4 59°; C2-C3-O4-H17 -167°; C2-C3-C5-O6 175°; C3-C5-O6-C7 -176° | 0.00 |
| 2 | H13-O1-C2-C3 61°; O1-C2-C3-O4 47°; C2-C3-O4-H17 -33°; C2-C3-C5-O6 52°; C3-C5-O6-C7 177°; hydrogen bond O4-H···O1 2.16 Å | 0.59 |
| 3 | H13-O1-C2-C3 50°; O1-C2-C3-O4 -59°; C2-C3-O4-H17 -177°; C2-C3-C5-O6 179°; C3-C5-O6-C7 -178° | 0.74 |
| 4 | H13-O1-C2-C3 46°; O1-C2-C3-O4 -55°; C2-C3-O4-H17 -80°; C2-C3-C5-O6 66°; C3-C5-O6-C7 177°; hydrogen bond O1-H···O4 2.28 Å | 1.10 |
| 5 | H13-O1-C2-C3 -174°; O1-C2-C3-O4 56°; C2-C3-O4-H17 -42°; C2-C3-C5-O6 -63°; C3-C5-O6-C7 180°; hydrogen bond O4-H···O1 2.20 Å | 1.73 |

CC(C)c1cccc2cc(Cl)[nH]c12:

| conformer | shape | relative energy (kcal/mol) |
| --- | --- | --- |
| 1 | C1-C2-C4-C5 117° | 0.00 |
| 2 | C1-C2-C4-C5 -62° | 0.03 |

CC(=O)N[C@H](S(C)(=O)=O)S(=O)(=O)c1ccc(F)cn1:

| conformer | shape | relative energy (kcal/mol) |
| --- | --- | --- |
| 1 | C1-C2-N4-C5 174°; C2-N4-C5-S6 -83°; N4-C5-S6-C7 113°; N4-C5-S10-O11 -168°; C5-S10-C13-C14 135° | 0.00 |
| 2 | C1-C2-N4-C5 170°; C2-N4-C5-S6 -111°; N4-C5-S6-C7 170°; N4-C5-S10-O11 173°; C5-S10-C13-C14 121° | 0.11 |
| 3 | C1-C2-N4-C5 -173°; C2-N4-C5-S6 -118°; N4-C5-S6-C7 77°; N4-C5-S10-O11 74°; C5-S10-C13-C14 -129° | 0.34 |
| 4 | C1-C2-N4-C5 -175°; C2-N4-C5-S6 -110°; N4-C5-S6-C7 77°; N4-C5-S10-O11 73°; C5-S10-C13-C14 -127° | 0.37 |
| 5 | C1-C2-N4-C5 -172°; C2-N4-C5-S6 -156°; N4-C5-S6-C7 -177°; N4-C5-S10-O11 141°; C5-S10-C13-C14 123° | 1.66 |

C[S@](=O)/C=C/C(=O)OCCC(=O)O:

| conformer | shape | relative energy (kcal/mol) |
| --- | --- | --- |
| 1 | C1-S2-C4-C5 119°; C4-C5-C6-O7 -2°; C5-C6-O8-C9 -178°; C6-O8-C9-C10 175°; O8-C9-C10-C11 -69° | 0.00 |
| 2 | C1-S2-C4-C5 119°; C4-C5-C6-O7 1°; C5-C6-O8-C9 -180°; C6-O8-C9-C10 -79°; O8-C9-C10-C11 -173° | 0.05 |
| 3 | C1-S2-C4-C5 120°; C4-C5-C6-O7 -1°; C5-C6-O8-C9 179°; C6-O8-C9-C10 80°; O8-C9-C10-C11 175° | 0.08 |
| 4 | C1-S2-C4-C5 120°; C4-C5-C6-O7 1°; C5-C6-O8-C9 178°; C6-O8-C9-C10 -175°; O8-C9-C10-C11 68° | 0.11 |
| 5 | C1-S2-C4-C5 119°; C4-C5-C6-O7 0°; C5-C6-O8-C9 180°; C6-O8-C9-C10 -81°; O8-C9-C10-C11 -67° | 0.21 |